Calculated geometry and vibrations of CP(C)[C@@H]1CC[C@@H](F)C[C@H]1NO, C8H17FNOP (gas phase, Å, at the energy minimum)

Vibrational wavenumbers, cm⁻¹: 67, 70, 119, 125, 162, 198, 234, 239, 245, 255, 266, 285, 314, 316, 345, 397, 424, 463, 484, 540, 644, 691, 720, 757, 814, 834, 863, 871, 895, 912, 926, 968, 971, 1006, 1017, 1056, 1065, 1104, 1111, 1132, 1141, 1192, 1222, 1254, 1281, 1301, 1303, 1306, 1325, 1349, 1354, 1368, 1382, 1389, 1412, 1416, 1466, 1475, 1479, 1489, 1498, 1500, 1503, 1512, 3004, 3011, 3016, 3020, 3022, 3031, 3043, 3045, 3098, 3103, 3104, 3107, 3108, 3132, 3140, 3477, 3820
Zero-point energy: 6.826 eV
Entropy at 298.15 K (vibrations below 60 cm^-1 counted as 60): 476.5 J/(mol K)
Rotational constants (GHz): 1.207, 0.550, 0.412

29
CP(C)[C@@H]1CC[C@@H](F)C[C@H]1NO
H 3.058 1.301 -1.052
H -1.868 -2.335 -0.318
H -0.593 1.939 -1.532
N -1.998 0.890 0.614
H 2.146 -0.899 -0.359
H -2.999 -0.185 -0.584
C -0.218 2.201 -0.542
H -2.636 -1.541 1.091
C 1.982 1.133 -1.018
H 0.708 -3.018 -0.422
H 2.041 0.257 0.953
F 1.554 3.401 -1.556
H 1.663 2.767 0.337
C 0.822 -2.910 0.659
C 1.276 2.405 -0.620
H -0.214 1.370 1.446
H -0.702 3.130 -0.234
H -1.996 -3.179 1.233
H -2.400 1.778 0.899
H 1.655 0.860 -2.024
H 1.873 -2.756 0.894
C -1.839 -2.206 0.767
C -0.559 1.084 0.445
O -2.581 0.674 -0.683
C 1.644 0.011 -0.038
H 0.510 -3.839 1.135
H -0.244 -0.557 -0.903
P -0.217 -1.549 1.337
C 0.134 -0.229 0.073